Bonds broken and formed, calculated (isolated molecules, 298.15 K, bond dissociation enthalpies in kJ/mol, ±2 kJ/mol):

COCC#CCC(F)(F)F + C (methane) -> CCOC + C#CCC(F)(F)F; broken C-C in COCC#CCC(F)(F)F 504, C-H in C (methane) 438; formed C-C in CCOC 365, C-H in C#CCC(F)(F)F 561; ΔH 942 - 926 = 16 kJ/mol

COCC#CCC(N)=O + [H][H] (hydrogen) -> NC(=O)CC#CCO + C (methane); broken O-C in COCC#CCC(N)=O 355, H-H in [H][H] (hydrogen) 435; formed O-H in NC(=O)CC#CCO 444, C-H in C (methane) 438; ΔH 790 - 882 = -92 kJ/mol

COCC#CCC1CC1 + N (ammonia) -> NCC#CCC1CC1 + CO (methanol); broken C-O in COCC#CCC1CC1 303, N-H in N (ammonia) 449; formed C-N in NCC#CCC1CC1 307, O-H in CO (methanol) 438; ΔH 752 - 745 = 7 kJ/mol